## Electron affinities of radicals (computed, isolated molecules, 298.15 K, machine-learned potential, ±0.5 kcal/mol)

radical: anion, electron affinity (kcal/mol)
CCc1cc(C[O])oc1S: CCc1cc(C[O-])oc1S, 53.1
CCc1cc(CO)oc1[S]: CCc1cc(CO)oc1[S-], 52.5
CCc1cc([NH])c(O)o1: CCc1cc([NH-])c(O)o1, 19.1
CCc1cc(N)c([O])o1: CCc1cc(N)c([O-])o1, 28.7